## Computed tautomers (isolated molecules, 298.15 K, ±0.3 kcal/mol)

tautomer A,tautomer B,ΔH (A to B) (kcal/mol),ΔG (A to B) (kcal/mol)
CN=c1nccc[nH]1,CNc1ncccn1,-18.1,-17.8
CN=c1[nH]cco1,CNc1ncco1,-11.0,-9.7
CNc1nnc[nH]1,CNc1ncn[nH]1,-6.7,-6.8
CNc1nc[nH]n1,CNc1ncn[nH]1,1.1,0.9
CN=c1[nH]cn[nH]1,CNc1ncn[nH]1,-13.2,-12.3
CN=c1nc[nH]s1,CNc1ncns1,-19.4,-19.1
CN=c1[nH]cns1,CNc1ncns1,-9.6,-9.1
CN=c1[nH]n(C)cc1C,CNc1nn(C)cc1C,-19.3,-20.4
CNc1nnn[nH]1,CNc1nn[nH]n1,-2.5,-2.3
CN=c1[nH]nn[nH]1,CNc1nn[nH]n1,-13.5,-12.7